Reaction enthalpies from bond strengths (calculated, isolated molecules, 298.15 K, bond dissociation enthalpies in kcal/mol, from a machine-learned potential, ±0.4 kcal/mol)

NCSCCF + F → NCSCC(F)F + [H][H]
Broken: C-H in NCSCCF 98.6, F-H in F 136.3
Formed: C-F in NCSCC(F)F 119.7, H-H in [H][H] 104.1
ΔH = 234.9 - 223.8 = 11.1 kcal/mol